Calculated enthalpies of homolysis (isolated molecules, 298.15 K, from a machine-learned potential, ±2 kJ/mol):

**CNC(=O)c1cccc(N(C)C)c1**

| bond | radicals formed | enthalpy of homolysis (kJ/mol) |
| --- | --- | --- |
| C-H | CNC(=O)c1c[c]cc(N(C)C)c1 + hydrogen atom ([H]) | 470 |
| C-H | CNC(=O)c1[c]ccc(N(C)C)c1 + hydrogen atom ([H]) | 468 |
| C-H | CNC(=O)c1cc[c]c(N(C)C)c1 + hydrogen atom ([H]) | 466 |
| C-H | CNC(=O)c1[c]c(N(C)C)ccc1 + hydrogen atom ([H]) | 461 |
| N-H | C[N]C(=O)c1cccc(N(C)C)c1 + hydrogen atom ([H]) | 443 |
| C-C | CN[C]=O + CN(C)c1c[c]ccc1 | 424 |
| C-N | C[NH] + CN(C)c1cccc([C]=O)c1 | 402 |
| C-N | CNC(=O)c1c[c]ccc1 + C[N]C | 399 |
| C-H | [CH2]NC(=O)c1cccc(N(C)C)c1 + hydrogen atom ([H]) | 390 |
| C-N | methyl radical ([CH3]) + CN(C)c1cccc(C([NH])=O)c1 | 390 |
| C-H | [CH2]N(C)c1cccc(C(=O)NC)c1 + hydrogen atom ([H]) | 377 |
| C-N | C[N]c1cccc(C(=O)NC)c1 + methyl radical ([CH3]) | 294 |

**COC1CCNC1P(C)CC(F)(F)F**

| bond | radicals formed | enthalpy of homolysis (kJ/mol) |
| --- | --- | --- |
| C-F | COC1CCNC1P(C)C[C](F)F + fluorine atom ([F]) | 535 |
| C-H | COC1[CH]CNC1P(C)CC(F)(F)F + hydrogen atom ([H]) | 415 |
| C-H | [CH2]P(CC(F)(F)F)C1NCCC1OC + hydrogen atom ([H]) | 414 |
| C-H | COC1CCNC1P(C)[CH]C(F)(F)F + hydrogen atom ([H]) | 407 |
| C-H | [CH2]OC1CCNC1P(C)CC(F)(F)F + hydrogen atom ([H]) | 404 |
| C-C | [CH2]P(C)C1NCCC1OC + F[C](F)F | 403 |
| C-H | CO[C]1CCNC1P(C)CC(F)(F)F + hydrogen atom ([H]) | 400 |
| C-H | COC1C[CH]NC1P(C)CC(F)(F)F + hydrogen atom ([H]) | 387 |
| N-H | COC1CC[N]C1P(C)CC(F)(F)F + hydrogen atom ([H]) | 380 |
| C-H | COC1CCN[C]1P(C)CC(F)(F)F + hydrogen atom ([H]) | 358 |
| C-O | methoxy radical (C[O]) + CP(CC(F)(F)F)C1[CH]CCN1 | 354 |
| C-O | methyl radical ([CH3]) + CP(CC(F)(F)F)C1NCCC1[O] | 344 |
| C-P | COC1CCNC1[P]C + [CH2]C(F)(F)F | 324 |
| C-P | COC1CCNC1[P]CC(F)(F)F + methyl radical ([CH3]) | 320 |
| C-P | COC1[CH]NCC1 + C[P]CC(F)(F)F | 269 |